## Computed electron affinities of radicals (isolated molecules, 298.15 K, from a machine-learned potential, ±0.5 kcal/mol)

| radical | anion | electron affinity (kcal/mol) |
| --- | --- | --- |
| COCC#C[CH]C(N)=O | COCC#C[CH-]C(N)=O | 47.4 |
| COCC#CCC([NH])=O | COCC#CCC([NH-])=O | 73.2 |